Reaction thermochemistry (calculated, gas phase, 298.15 K, machine-learned potential, ±0.9 kcal/mol)

reaction,type,reaction enthalpy (kcal/mol),ΔG (kcal/mol)
CC(=O)OCCCCCCO = CC(=O)OCCCCCC=O + [H][H] (hydrogen),loss of hydrogen from the alcohol,16.0,7.3
CC(=O)OCCCCCCO + C (methane) = CCCCCO + CCOC(C)=O (ethyl acetate),exchange of groups with methane,2.5,-0.8
CC(=O)OCCCCCCO + ClCl (chlorine) = CC(=O)OCCCCCC(O)Cl + Cl (hydrogen chloride),chlorination of a saturated carbon,-36.4,-34.4
CC(=O)OCCCCCCO = C=CCCCCOC(C)=O + O (water),loss of water,7.9,-3.8
CC(=O)OCCCCCCO + C (methane) = CC (ethane) + O=COCCCCCCO,exchange of groups with methane,10.2,10.0
CC(=O)OCCCCCCO + ClCl (chlorine) = CC(=O)OCCCC(Cl)CCO + Cl (hydrogen chloride),chlorination of a saturated carbon,-31.8,-31.1
CC(=O)OCCCCCCO + O (water) = CC(=O)O (acetic acid) + OCCCCCCO,hydrolysis of the C(=O)-O bond,4.6,3.5
CN(C)c1nc(F)ccc1S(=O)(=O)NCc1ncccc1F + O[N+](=O)[O-] (nitric acid) = CN(C)c1nc(F)ccc1S(=O)(=O)NCc1nc([N+](=O)[O-])ccc1F + O (water),nitration of the aromatic ring with nitric acid,-27.4,-25.6
CN(C)c1nc(F)ccc1S(=O)(=O)NCc1ncccc1F + ClCl (chlorine) = CN(C)c1nc(F)ccc1S(=O)(=O)NC(Cl)c1ncccc1F + Cl (hydrogen chloride),chlorination of a saturated carbon,-26.5,-26.0
CN(C)c1nc(F)ccc1S(=O)(=O)NCc1ncccc1F + ClCl (chlorine) = CN(CCl)c1nc(F)ccc1S(=O)(=O)NCc1ncccc1F + Cl (hydrogen chloride),chlorination of a saturated carbon,-29.5,-29.0
CN(C)c1nc(F)ccc1S(=O)(=O)NCc1ncccc1F + ClCl (chlorine) = CN(C)c1nc(F)ccc1S(=O)(=O)NCc1ncc(Cl)cc1F + Cl (hydrogen chloride),chlorination of the aromatic ring,-26.6,-25.9
CN(C)c1nc(F)ccc1S(=O)(=O)NCc1ncccc1F + C (methane) = CNS(=O)(=O)c1ccc(F)nc1N(C)C + Cc1ncccc1F,exchange of groups with methane,5.8,1.0
CN(C)c1nc(F)ccc1S(=O)(=O)NCc1ncccc1F + ClCl (chlorine) = CN(C)c1nc(F)ccc1S(=O)(=O)NCc1nccc(Cl)c1F + Cl (hydrogen chloride),chlorination of the aromatic ring,-24.6,-24.4
CN(C)c1nc(F)ccc1S(=O)(=O)NCc1ncccc1F + O[N+](=O)[O-] (nitric acid) = CN(C)c1nc(F)ccc1S(=O)(=O)NCc1nccc([N+](=O)[O-])c1F + O (water),nitration of the aromatic ring with nitric acid,-20.8,-19.2